Calculated positions (Å) and forces (kJ/mol/Å, ±0.9), one bond to hydrogen stretched or pressed. Atoms in the order of the SMILES, hydrogens last

molecule	bond	relaxed length (Å)	length (Å)	force on H, away from its neighbour (kJ/mol/Å)	energy above the relaxed shape (kJ/mol)
C[S@](=O)[C@@H]1C(=O)NC(=O)[C@H]1C(F)F	C10–H19	1.092	1.311	-375.0	50.1

# C[S@](=O)[C@@H]1C(=O)NC(=O)[C@H]1C(F)F

atom x y z Fx Fy Fz
C1 -0.518 2.570 -0.569 -1.8 3.3 -2.4
S2 -1.567 1.128 -0.761 -1.6 2.5 1.6
O3 -2.277 0.951 0.527 -3.6 4.6 1.3
C4 -0.219 -0.120 -0.735 1.0 1.6 18.5
C5 -0.837 -1.453 -1.138 -1.7 -1.3 3.4
O6 -1.361 -1.715 -2.186 0.0 0.8 -1.4
N7 -0.698 -2.311 -0.064 -1.3 -1.0 -4.5
C8 -0.026 -1.780 1.016 -4.6 15.7 22.0
O9 0.249 -2.356 2.036 0.2 -1.4 -7.3
C10 0.327 -0.338 0.671 -144.3 183.6 209.8
C11 1.820 -0.154 0.794 -11.0 15.5 13.8
F12 2.150 1.140 0.536 2.9 -1.2 -1.5
F13 2.454 -0.913 -0.140 -2.4 -0.2 -1.3
H14 0.107 2.685 -1.453 -0.4 -0.8 0.6
H15 0.088 2.477 0.329 -0.1 -1.5 0.5
H16 -1.197 3.414 -0.479 0.5 -1.0 -0.6
H17 0.524 0.168 -1.476 1.3 2.2 1.0
H18 -1.038 -3.260 -0.081 0.5 0.9 0.5
H19 -0.281 0.425 1.547 166.4 -221.1 -253.2
H20 2.200 -0.427 1.775 -0.1 -1.3 -0.7